Electron affinities of radicals, computed (isolated molecules, 298.15 K, machine-learned potential, ±2 kJ/mol)

| radical | anion | electron affinity (kJ/mol) |
| --- | --- | --- |
| C=Cc1cn(C[O])cn1 | C=Cc1cn(C[O-])cn1 | 289.6 |